# Geometry, computed (isolated molecules, Å, at the energy minimum)

41
C13H20F3NO2S2
C -0.19 0.59 -1.94
C -0.14 -0.54 -0.91
F 0.69 4.05 -0.38
H -0.69 -2.53 -2.77
H 2.67 -0.95 0.20
C 0.80 1.03 3.18
C 0.05 -1.17 1.59
H -0.99 -2.94 2.23
H -2.56 -0.28 0.20
H -2.45 -2.39 -2.68
H 2.42 0.17 -1.15
H 0.12 1.84 2.96
S -0.12 -0.53 3.30
H 2.47 -0.01 2.40
H -1.43 -0.98 -4.51
O 1.33 2.06 0.05
F -0.58 2.87 0.89
H 1.22 1.20 4.17
H -2.05 -1.65 1.70
H -1.05 1.24 -1.74
H -0.72 0.66 0.80
H -2.31 -0.00 -3.32
C 0.70 3.11 0.55
H 3.50 0.61 0.17
H 2.59 1.72 2.20
O -0.25 0.07 -3.26
H 0.71 1.20 -1.92
C 0.08 -0.04 0.55
N -2.59 -0.64 -0.75
C -1.45 -0.65 -3.47
F 1.28 3.63 1.64
C 2.57 0.10 -0.08
H -3.41 -1.22 -0.83
C -1.11 -2.15 1.48
H 0.69 -1.19 -1.18
C -1.40 -1.40 -1.08
C -1.51 -1.85 -2.54
S -1.21 -2.95 -0.12
C 1.43 0.74 0.70
H 0.98 -1.75 1.52
C 1.90 0.88 2.15
SMILES: C[C@]1(OC(F)(F)F)CCS[C@H]2CS[C@]3(N)CCOC[C@H]3[C@@H]21

41
C13H20F3NO2S2
H 0.93 -3.23 -0.31
H -1.18 -2.99 2.66
O 1.10 2.33 -0.11
C -0.02 -0.47 -0.24
C 0.29 3.10 -0.98
H -1.51 2.90 -2.16
H -2.71 -1.67 -2.11
C -0.83 2.26 -1.58
C -1.99 -0.92 -1.79
C 1.03 -1.26 0.60
F 2.88 0.12 -0.99
C -0.67 0.76 0.44
H -0.41 1.53 -2.27
F 4.10 -1.04 0.33
C 0.33 1.81 0.96
H 2.49 -2.82 0.39
H 1.21 -2.24 2.48
H -0.13 3.95 -0.43
C -0.72 -2.75 1.70
H -2.93 2.09 0.98
H -2.94 3.09 -0.30
O 2.10 -0.38 1.06
C -1.08 -1.48 -0.71
N -2.34 2.54 0.30
H 0.07 -0.91 2.48
H -0.58 -2.34 -1.16
S -2.95 0.49 -1.23
C 0.42 -1.76 1.90
C 1.64 -2.42 -0.18
H 0.95 3.47 -1.76
H 1.99 -2.12 -1.16
H -0.36 -3.69 1.28
S -2.08 -2.10 0.68
H 1.02 1.39 1.68
C -1.64 1.54 -0.49
F 3.71 1.02 0.78
H -1.27 0.41 1.29
H -0.24 2.62 1.43
C 3.16 -0.08 0.30
H -1.37 -0.64 -2.65
H 0.51 -0.12 -1.14
SMILES: C[C@]1(OC(F)(F)F)CCS[C@H]2CS[C@]3(N)CCOC[C@@H]3[C@H]21

41
C13H20F3NO2S2
H 2.95 -2.36 -1.42
H 0.08 -1.03 0.81
H 2.42 -1.02 1.71
H 0.11 -0.34 -2.95
H -0.86 2.41 2.90
O -2.17 -0.43 0.12
O -0.37 -1.91 -1.71
H 0.75 -3.59 -1.80
F -4.19 0.43 0.59
H -0.77 2.64 0.61
H 1.27 1.76 1.22
H 3.32 -0.49 -2.79
H -2.49 2.36 0.39
H 0.69 1.23 -1.17
C -0.92 1.36 3.18
C -1.50 1.97 0.17
H -1.77 -0.49 2.55
C 1.14 0.71 1.50
C 0.87 -2.52 -2.00
H -1.36 1.97 -0.91
C 2.03 -0.43 -1.21
C 0.13 0.03 0.55
H -1.30 -0.13 -1.92
N 2.42 -0.06 -2.57
C -1.77 0.55 2.23
H 2.55 0.94 -2.63
H 3.17 0.49 2.21
C 0.62 0.16 -0.93
S 0.73 0.65 3.27
H -2.79 0.91 2.26
H 1.12 -2.38 -3.05
S 3.32 0.26 -0.12
C -3.40 -0.17 -0.31
F -3.42 0.61 -1.41
C 1.98 -1.95 -1.12
C -0.30 -0.52 -1.95
C -1.32 0.58 0.76
F -3.96 -1.32 -0.64
C 2.51 0.04 1.46
H -1.33 1.30 4.19
H 1.81 -2.25 -0.08
SMILES: C[C@]1(OC(F)(F)F)CCS[C@H]2CS[C@@]3(N)CCOC[C@H]3[C@@H]21